Reaction enthalpies from bond strengths (calculated, isolated molecules, 298.15 K, bond dissociation enthalpies in kJ/mol, machine-learned potential, ±2 kJ/mol)

CN(C)C1CCNN1 + Cl -> CN(C)C1(Cl)CCNN1 + [H][H]: ΔH 26 kJ/mol
  broken: C-H in CN(C)C1CCNN1 379, Cl-H in Cl 431
  formed: C-Cl in CN(C)C1(Cl)CCNN1 349, H-H in [H][H] 435

CN(C)Cn1ccnn1 + N -> CN(C)CN + c1c[nH]nn1: ΔH 38 kJ/mol
  broken: C-N in CN(C)Cn1ccnn1 379, N-H in N 449
  formed: C-N in CN(C)CN 336, N-H in c1c[nH]nn1 454

CN(C)c1cn[nH]c1 + S -> Sc1cn[nH]c1 + CNC: ΔH 8 kJ/mol
  broken: C-N in CN(C)c1cn[nH]c1 416, S-H in S 380
  formed: C-S in Sc1cn[nH]c1 395, N-H in CNC 393